Calculated electron affinities of radicals (gas phase, 298.15 K, from a machine-learned potential, ±0.02 eV):

radical: anion | electron affinity (eV)
- NCCN=CCC[O]: NCCN=CCC[O-] | 2.365
- NCCN=CC[O]: NCCN=CC[O-] | 2.164
- [NH]CN=CCC(F)(F)F: [NH-]CN=CCC(F)(F)F | 1.322
- [NH]CN=CCC1CC1: [NH-]CN=CCC1CC1 | 1.020
- [NH]CN=CCC=O: [NH-]CN=CCC=O | 1.253
- NCN=C[CH]C=O: NCN=C[CH-]C=O | 2.509
- [NH]CN=CCCl: [NH-]CN=CCCl | 1.248
- [NH]CN=CC[N+](=O)[O-]: [NH-]CN=CC[N+](=O)[O-] | 1.463
- [O]C(=O)CC=NCF: O=C([O-])CC=NCF | 3.725
- O=C(O)[CH]C=NCF: O=C(O)[CH-]C=NCF | 2.935
- [O]C(=O)CC=NCS: O=C([O-])CC=NCS | 3.853
- O=C(O)[CH]C=NCS: O=C(O)[CH-]C=NCS | 2.862
- O=C(O)CC=NC[S]: O=C(O)CC=NC[S-] | 2.790
- [O]C(=O)CN=CCBr: O=C([O-])CN=CCBr | 3.878
- [O]C(=O)CN=CCCl: O=C([O-])CN=CCCl | 3.864
- [O]C(=O)CN=CCF: O=C([O-])CN=CCF | 3.833
- O=C(O)[CH]N=CCF: O=C(O)[CH-]N=CCF | 2.437